# Enthalpies of homolysis (computed, gas phase, 298.15 K, some bonds left out, machine-learned potential, ±0.6 kcal/mol)

## C=CC(O)OC(=O)Cc1ccc([N+](=O)[O-])cc1

| bond | radicals formed | enthalpy of homolysis (kcal/mol) |
| --- | --- | --- |
| C-O | C=C[CH]O + [O]C(=O)Cc1ccc([N+](=O)[O-])cc1 | 78.2 |
| C-C | C=CC(O)O[C]=O + [CH2]c1ccc([N+](=O)[O-])cc1 | 80.2 |
| C-H | C=CC(O)OC(=O)[CH]c1ccc([N+](=O)[O-])cc1 + [H] | 85.4 |
| C-H | C=C[C](O)OC(=O)Cc1ccc([N+](=O)[O-])cc1 + [H] | 86.0 |
| C-O | C=C[CH]OC(=O)Cc1ccc([N+](=O)[O-])cc1 + [OH] | 86.8 |
| C-C | [CH2]C(=O)OC(O)C=C + O=[N+]([O-])c1cc[c]cc1 | 98.9 |
| C-O | C=CC([O])O + O=[C]Cc1ccc([N+](=O)[O-])cc1 | 100.4 |
| C-C | [CH]=C + O=C(Cc1ccc([N+](=O)[O-])cc1)O[CH]O | 100.7 |
| O-H | C=CC([O])OC(=O)Cc1ccc([N+](=O)[O-])cc1 + [H] | 109.0 |
| C-H | C=[C]C(O)OC(=O)Cc1ccc([N+](=O)[O-])cc1 + [H] | 111.7 |
| C-H | [CH]=CC(O)OC(=O)Cc1ccc([N+](=O)[O-])cc1 + [H] | 112.4 |
| C-H | C=CC(O)OC(=O)Cc1[c]cc([N+](=O)[O-])cc1 + [H] | 113.9 |
| C-H | C=CC(O)OC(=O)Cc1c[c]c([N+](=O)[O-])cc1 + [H] | 115.6 |

## C=CC(OC(=O)CC#N)C1CC1

| bond | radicals formed | enthalpy of homolysis (kcal/mol) |
| --- | --- | --- |
| C-O | C=C[CH]C1CC1 + N#CCC([O])=O | 77.5 |
| C-C | C=CC(O[C]=O)C1CC1 + [CH2]C#N | 82.9 |
| C-C | C=C[CH]OC(=O)CC#N + [CH]1CC1 | 85.2 |
| C-H | C=C[C](OC(=O)CC#N)C1CC1 + [H] | 85.9 |
| C-H | C=CC(OC(=O)[CH]C#N)C1CC1 + [H] | 91.8 |
| C-C | [CH]=C + N#CCC(=O)O[CH]C1CC1 | 98.1 |
| C-O | C=CC([O])C1CC1 + N#CC[C]=O | 102.5 |
| C-H | C=CC(OC(=O)CC#N)[C]1CC1 + [H] | 108.3 |
| C-H | C=[C]C(OC(=O)CC#N)C1CC1 + [H] | 109.9 |
| C-H | C=CC(OC(=O)CC#N)C1[CH]C1 + [H] | 110.0 |
| C-H | [CH]=CC(OC(=O)CC#N)C1CC1 + [H] | 111.9 |
| C-C | [CH2]C(=O)OC(C=C)C1CC1 + [C]#N | 113.8 |

## C=CC(OC(=O)CC#N)SC

| bond | radicals formed | enthalpy of homolysis (kcal/mol) |
| --- | --- | --- |
| C-S | C=C[CH]OC(=O)CC#N + C[S] | 58.6 |
| C-O | C=C[CH]SC + N#CCC([O])=O | 73.9 |
| C-S | C=CC([S])OC(=O)CC#N + [CH3] | 74.9 |
| C-C | C=CC(O[C]=O)SC + [CH2]C#N | 83.5 |
| C-H | C=C[C](OC(=O)CC#N)SC + [H] | 85.8 |
| C-H | C=CC(OC(=O)[CH]C#N)SC + [H] | 92.8 |
| C-H | [CH2]SC(C=C)OC(=O)CC#N + [H] | 95.4 |
| C-C | [CH]=C + CS[CH]OC(=O)CC#N | 96.6 |
| C-O | C=CC([O])SC + N#CC[C]=O | 96.7 |
| C-H | C=[C]C(OC(=O)CC#N)SC + [H] | 110.7 |
| C-H | [CH]=CC(OC(=O)CC#N)SC + [H] | 112.1 |
| C-C | [CH2]C(=O)OC(C=C)SC + [C]#N | 113.7 |

## C=CC(OC(=O)CC(=O)O)c1ccc(N)cc1

| bond | radicals formed | enthalpy of homolysis (kcal/mol) |
| --- | --- | --- |
| C-O | C=C[CH]c1ccc(N)cc1 + [O]C(=O)CC(=O)O | 70.2 |
| C-H | C=C[C](OC(=O)CC(=O)O)c1ccc(N)cc1 + [H] | 82.5 |
| C-C | C=CC(O[C]=O)c1ccc(N)cc1 + [CH2]C(=O)O | 87.2 |
| C-C | [CH2]C(=O)OC(C=C)c1ccc(N)cc1 + O=[C]O | 87.5 |
| C-C | [CH]=C + Nc1ccc([CH]OC(=O)CC(=O)O)cc1 | 88.9 |
| C-C | C=C[CH]OC(=O)CC(=O)O + Nc1cc[c]cc1 | 89.7 |
| N-H | C=CC(OC(=O)CC(=O)O)c1ccc([NH])cc1 + [H] | 92.3 |
| C-H | C=CC(OC(=O)[CH]C(=O)O)c1ccc(N)cc1 + [H] | 93.1 |
| C-O | C=CC([O])c1ccc(N)cc1 + O=[C]CC(=O)O | 101.6 |
| C-N | C=CC(OC(=O)CC(=O)O)c1cc[c]cc1 + [NH2] | 105.2 |
| C-O | C=CC(OC(=O)C[C]=O)c1ccc(N)cc1 + [OH] | 110.0 |
| C-H | C=[C]C(OC(=O)CC(=O)O)c1ccc(N)cc1 + [H] | 110.0 |
| O-H | C=CC(OC(=O)CC([O])=O)c1ccc(N)cc1 + [H] | 111.3 |
| C-H | [CH]=CC(OC(=O)CC(=O)O)c1ccc(N)cc1 + [H] | 112.1 |
| C-H | C=CC(OC(=O)CC(=O)O)c1[c]cc(N)cc1 + [H] | 113.3 |
| C-H | C=CC(OC(=O)CC(=O)O)c1c[c]c(N)cc1 + [H] | 113.6 |

## C=CC(OC(=O)CC(C)(C)C)c1ccc(Cl)cc1

| bond | radicals formed | enthalpy of homolysis (kcal/mol) |
| --- | --- | --- |
| C-O | C=C[CH]c1ccc(Cl)cc1 + CC(C)(C)CC([O])=O | 67.8 |
| C-H | C=C[C](OC(=O)CC(C)(C)C)c1ccc(Cl)cc1 + [H] | 80.5 |
| C-C | [CH2]C(=O)OC(C=C)c1ccc(Cl)cc1 + C[C](C)C | 84.2 |
| C-C | C=CC(OC(=O)C[C](C)C)c1ccc(Cl)cc1 + [CH3] | 87.5 |
| C-C | [CH]=C + CC(C)(C)CC(=O)O[CH]c1ccc(Cl)cc1 | 88.0 |
| C-C | C=C[CH]OC(=O)CC(C)(C)C + Clc1cc[c]cc1 | 88.4 |
| C-C | C=CC(O[C]=O)c1ccc(Cl)cc1 + [CH2]C(C)(C)C | 94.9 |
| C-H | C=CC(OC(=O)[CH]C(C)(C)C)c1ccc(Cl)cc1 + [H] | 95.8 |
| C-Cl | C=CC(OC(=O)CC(C)(C)C)c1cc[c]cc1 + [Cl] | 97.1 |
| C-O | C=CC([O])c1ccc(Cl)cc1 + CC(C)(C)C[C]=O | 101.5 |
| C-H | [CH2]C(C)(C)CC(=O)OC(C=C)c1ccc(Cl)cc1 + [H] | 102.7 |
| C-H | C=[C]C(OC(=O)CC(C)(C)C)c1ccc(Cl)cc1 + [H] | 109.9 |
| C-H | [CH]=CC(OC(=O)CC(C)(C)C)c1ccc(Cl)cc1 + [H] | 112.0 |
| C-H | C=CC(OC(=O)CC(C)(C)C)c1[c]cc(Cl)cc1 + [H] | 113.9 |
| C-H | C=CC(OC(=O)CC(C)(C)C)c1c[c]c(Cl)cc1 + [H] | 114.5 |

## C=CC(OC(=O)CC(C)(C)C)c1ccc(F)cc1

| bond | radicals formed | enthalpy of homolysis (kcal/mol) |
| --- | --- | --- |
| C-O | C=C[CH]c1ccc(F)cc1 + CC(C)(C)CC([O])=O | 68.1 |
| C-H | C=C[C](OC(=O)CC(C)(C)C)c1ccc(F)cc1 + [H] | 80.7 |
| C-C | [CH2]C(=O)OC(C=C)c1ccc(F)cc1 + C[C](C)C | 84.1 |
| C-C | C=CC(OC(=O)C[C](C)C)c1ccc(F)cc1 + [CH3] | 87.4 |
| C-C | [CH]=C + CC(C)(C)CC(=O)O[CH]c1ccc(F)cc1 | 88.5 |
| C-C | C=C[CH]OC(=O)CC(C)(C)C + Fc1cc[c]cc1 | 88.5 |
| C-C | C=CC(O[C]=O)c1ccc(F)cc1 + [CH2]C(C)(C)C | 94.7 |
| C-H | C=CC(OC(=O)[CH]C(C)(C)C)c1ccc(F)cc1 + [H] | 95.8 |
| C-O | C=CC([O])c1ccc(F)cc1 + CC(C)(C)C[C]=O | 101.5 |
| C-H | [CH2]C(C)(C)CC(=O)OC(C=C)c1ccc(F)cc1 + [H] | 102.7 |
| C-H | C=[C]C(OC(=O)CC(C)(C)C)c1ccc(F)cc1 + [H] | 109.8 |
| C-H | [CH]=CC(OC(=O)CC(C)(C)C)c1ccc(F)cc1 + [H] | 112.0 |
| C-H | C=CC(OC(=O)CC(C)(C)C)c1[c]cc(F)cc1 + [H] | 113.6 |
| C-H | C=CC(OC(=O)CC(C)(C)C)c1c[c]c(F)cc1 + [H] | 115.1 |
| C-F | C=CC(OC(=O)CC(C)(C)C)c1cc[c]cc1 + [F] | 126.6 |